# Geometry and vibrations of CN([C@H]1CCC[C@](F)(P(C)C)C1)[C@@]1(CO)CNC[C@H]1F, C14H27F2N2OP (computed, gas phase, Å, at the energy minimum)

47
CN([C@H]1CCC[C@](F)(P(C)C)C1)[C@@]1(CO)CNC[C@H]1F C14H27F2N2OP
H -1.546 0.775 -1.959
C 1.750 2.617 -0.008
H 3.175 -2.478 0.063
H 0.968 0.268 2.150
H 0.245 2.661 1.532
H 4.722 0.816 -1.467
C -3.470 -0.843 0.359
H -1.118 1.379 2.626
H -4.242 -0.093 0.515
H 2.756 1.958 1.781
F 3.253 -0.446 1.473
H 0.723 -1.041 1.004
F -3.258 -1.500 1.577
C -1.456 -1.589 -0.576
H 1.797 2.435 -1.084
H -2.398 -3.334 -1.132
C -1.649 0.552 2.156
H -3.101 -0.022 -2.131
C 4.456 -0.225 -1.290
H 2.018 3.662 0.149
C 0.328 2.361 0.483
C 2.756 1.724 0.712
H 3.768 1.897 0.347
H -1.075 -2.085 0.322
H -0.629 -1.423 -1.268
H 1.528 -2.514 -0.605
H -0.384 2.963 -0.084
H -1.302 -0.382 2.604
C -0.042 0.887 0.336
N -2.532 -2.341 -1.234
N -1.441 0.646 0.717
C -2.150 -0.277 -0.174
H 4.784 -0.801 -2.155
H -4.478 -1.517 -1.431
H -2.703 0.666 2.389
H 4.970 -0.588 -0.401
H 0.042 0.652 -0.726
H -4.344 -2.721 -0.148
O -3.176 1.720 -1.095
C 2.555 -2.206 -0.790
H 2.906 -2.738 -1.675
H -2.715 2.035 -0.304
C -3.820 -1.913 -0.657
C 0.976 0.016 1.086
C -2.481 0.543 -1.440
P 2.636 -0.406 -1.144
C 2.397 0.251 0.592

Vibrational wavenumbers, cm⁻¹: 31, 47, 53, 63, 98, 108, 128, 147, 162, 164, 185, 198, 204, 221, 226, 239, 246, 268, 283, 295, 326, 332, 346, 361, 384, 392, 409, 434, 443, 456, 496, 522, 551, 567, 608, 624, 629, 689, 698, 730, 799, 816, 829, 835, 864, 878, 887, 905, 908, 910, 928, 943, 952, 966, 975, 976, 1005, 1017, 1048, 1061, 1084, 1092, 1105, 1110, 1131, 1141, 1153, 1161, 1166, 1189, 1209, 1214, 1224, 1240, 1247, 1266, 1296, 1297, 1303, 1314, 1316, 1324, 1329, 1340, 1357, 1366, 1366, 1374, 1387, 1388, 1404, 1431, 1436, 1447, 1466, 1473, 1474, 1477, 1486, 1489, 1493, 1498, 1508, 1511, 1513, 1524, 1526, 1538, 3007, 3012, 3016, 3026, 3030, 3037, 3038, 3039, 3041, 3050, 3067, 3075, 3085, 3090, 3094, 3097, 3100, 3103, 3125, 3125, 3126, 3134, 3135, 3137, 3139, 3583, 3697
Zero-point energy: 1078 kJ/mol
Entropy at 298.15 K (vibrations below 60 cm^-1 counted as 60): 626.1 J/(mol K)
Rotational constants (GHz): 0.517, 0.200, 0.180